## Deprotonation enthalpies (calculated, gas phase, 298.15 K, ±0.03 eV)

### CC(CO)N(Cc1nscc1N)c1ccc2nscc2c1C(=O)O

ion formed,atom,deprotonation enthalpy (eV)
CC(CO)N(Cc1nscc1N)c1ccc2nscc2c1C(=O)[O-],O,13.870
CC(CO)N(Cc1nscc1[NH-])c1ccc2nscc2c1C(=O)O,N,15.175
CC(C[O-])N(Cc1nscc1N)c1ccc2nscc2c1C(=O)O,O,15.441

### CC(CO)Oc1nc(NO)cnc1Br

ion formed,atom,deprotonation enthalpy (eV)
CC(CO)Oc1nc([N-]O)cnc1Br,N,14.428
CC(CO)Oc1nc(N[O-])cnc1Br,O,14.772
CC(C[O-])Oc1nc(NO)cnc1Br,O,15.892

### CC(CO)c1cnno1

ion formed,atom,deprotonation enthalpy (eV)
CC(C[O-])c1cnno1,O,15.598

### CC(CO)n1cccn1

ion formed,atom,deprotonation enthalpy (eV)
CC(C[O-])n1cccn1,O,15.823

### CC(CP(C)C)c1cc(Oc2cc[nH]c2)c([N+](=O)[O-])c(Cl)c1O

ion formed,atom,deprotonation enthalpy (eV)
CC(CP(C)C)c1cc(Oc2cc[nH]c2)c([N+](=O)[O-])c(Cl)c1[O-],O,14.296
CC(CP(C)C)c1cc(Oc2cc[n-]c2)c([N+](=O)[O-])c(Cl)c1O,N,14.871

### CC(CP(C)C)c1scc(P(C)C)c1C(N)(B(O)OC=O)[N+](=O)[O-]

ion formed,atom,deprotonation enthalpy (eV)
CC(CP(C)C)c1scc(P(C)C)c1C(N)(B([O-])OC=O)[N+](=O)[O-],O,14.164